Calculated bond lengths and angles of CS(=O)(=O)c1ccc(OC[C@@H]2CC[C@H]3C[C@H]3C2)cc1 (gas phase, atoms numbered as in the SMILES, hydrogens last)

bond: length (Å)
- C1-S2: 1.768
- S2=O3: 1.434
- S2=O4: 1.434
- S2-C5: 1.756
- C5:C6: 1.396
- C6:C7: 1.381
- C7:C8: 1.400
- C8-O9: 1.351
- O9-C10: 1.424
- C10-C11: 1.512
- C11-C12: 1.523
- C12-C13: 1.526
- C13-C14: 1.520
- C14-C15: 1.507
- C15-C16: 1.500
- C16-C17: 1.510
- C8:C18: 1.395
- C18:C19: 1.391
- C19:C5: 1.387
- C17-C11: 1.528
- C16-C14: 1.511
- C1-H20: 1.088
- C1-H21: 1.086
- C1-H22: 1.086
- C6-H23: 1.081
- C7-H24: 1.080
- C10-H25: 1.096
- C10-H26: 1.094
- C11-H27: 1.095
- C12-H28: 1.095
- C12-H29: 1.090
- C13-H30: 1.093
- C13-H31: 1.090
- C14-H32: 1.081
- C15-H33: 1.079
- C15-H34: 1.082
- C16-H35: 1.082
- C17-H36: 1.093
- C17-H37: 1.095
- C18-H38: 1.078
- C19-H39: 1.081

angle: value (degrees)
- C1-S2-O3: 107.4
- C1-S2-O4: 107.4
- C1-S2-C5: 103.7
- O3-S2-O4: 120.7
- O3-S2-C5: 108.2
- O4-S2-C5: 108.2
- S2-C5-C6: 119.8
- S2-C5-C19: 119.6
- C6-C5-C19: 120.6
- C5-C6-C7: 119.6
- C6-C7-C8: 120.1
- C7-C8-O9: 115.6
- C7-C8-C18: 120.2
- O9-C8-C18: 124.2